Isomers (calculated, isolated molecules, 298.15 K):

C13H22N6O2 (±0.9 kcal/mol):

isomer: relative enthalpy (kcal/mol)
CC[C@H]1NCO[C@@H]2CC[C@](C)(N)[C@]12C(=O)Nc1nnc[nH]1: 0.0
OCCc1nnncc1CN[C@H]1NCC[C@@H]2CCN[C@]21O: 50.4
COCc1ccc2c(n1)NCCC[C@H]2NC/C(=N\O)NN: 68.4
C[C@H]1CC[C@@H]2CCC[C@]2(C(=O)Nc2nnon2)[C@@H]1N(C)N: 71.1
N#C[C@H]1C[C@H]2[C@@H](CNCN[C@H]3C[C@@H]([N+](=O)[O-])CN[C@@H]23)CN1: 83.3

C13H14N4S (±0.3 kcal/mol):

c1cc2csc(/N=N/[C@H]3CC[C@@H]4CC[C@@H]43)c2nn1: 0.0
c1cc2csc(/N=N/[C@H]3CC[C@H]4CC[C@H]43)c2nn1: 0.5
c1cc2csc(/N=N/[C@H]3CC[C@H]4CC[C@@H]43)c2nn1: 20.0

C9H17N3O (±0.2 kcal/mol):

CC(=O)N[C@]12CCCN[C@@H]1CCN2: 0.0
CC(=O)N[C@]12CCCN[C@H]1CCN2: 0.3

C10H22N2 (±0.2 kcal/mol):

CC(C)[C@H]1CCC[C@@H](N(C)C)N1: 0.0
CC(C)[C@H]1CCC[C@H](N(C)C)N1: 1.1

C7H9NO (±0.19 kcal/mol):

C#C[C@H]1CC[C@@H]1C(N)=O: 0.0
C#C[C@H]1CC[C@H]1C(N)=O: 1.2

C6H13N2O2P (±0.5 kcal/mol):

CC(=O)CNC(=O)NP(C)C: 0.0
C[P@](C[N+](=O)[O-])[C@@H]1CCCN1: 92.5

C13H19N (±0.6 kcal/mol):

CC1CCN(Cc2ccccc2)CC1: 0.0
CC[C@H]1CCN(Cc2ccccc2)C1: 5.5

C5H8FNO2 (±0.19 kcal/mol):

NC(=O)[C@H]1CO[C@H](F)C1: 0.0
NC(=O)[C@H]1CO[C@@H](F)C1: 0.0